Enthalpies of isomers (computed, gas phase, 298.15 K):

**C17H33N3S (±4 kJ/mol)**

isomer: ΔH relative to the lowest isomer listed (kJ/mol)
- CN(C)[C@H]1CNCC[C@@]2(SC3CCCC3)CCCCN[C@@H]12: 56
- CN([C@H]1CCS[C@H]2CCC[C@@H](N)[C@@H]2CC1)[C@H]1CCCNC1: 0

**C2H6N4 (±1.2 kJ/mol)**

- N[C@H]1CN=NN1: 0
- [N-]=[N+]=NCCN: 38

**C5H12N2 (±0.7 kJ/mol)**

- CCC/C=N/CN: 0
- CCC/C=N\CN: 15

**C16H26N4O3S (±1.4 kJ/mol)**

- COCN(CCCc1cnon1)[C@H]1[C@H]2CC[C@@H]2[C@H](S)C[C@@H]1C(N)=O: 43
- COCN(CCCc1cnon1)[C@H]1[C@H]2CC[C@H]2[C@H](S)C[C@@H]1C(N)=O: 0
- COCN(CCCc1cnon1)[C@H]1[C@H]2CC[C@H]2[C@H](S)C[C@H]1C(N)=O: 28
- COCN(CCCc1cnon1)[C@H]1[C@H]2CC[C@@H]2[C@@H](S)C[C@H]1C(N)=O: 58

**C11H13ClF3N3OS (±4 kJ/mol)**

- Nc1ncsc1C[C@]1(C(F)(F)F)CC[C@H](Cl)[C@H]1/C=N/O: 22
- CN1C[C@H](C(F)(F)F)[C@](Cl)(OCc2cncnc2)[C@@H]1S: 0

**C13H20N6O (±1.3 kJ/mol)**

- CN(c1cnn[nH]1)[C@H]1CO[C@@H](C(C)(C)C)c2n[nH]cc21: 0
- CN(c1cnn[nH]1)[C@H]1CO[C@H](C(C)(C)C)c2n[nH]cc21: 2

**C14H10F3N (±3 kJ/mol)**

- N#Cc1ccc([C@@H]2C=C[C@H](C(F)(F)F)C=C2)cc1: 37
- C=Cc1ncccc1-c1ccc(C(F)(F)F)cc1: 0
- N#C/C=C/C=C/C=C/c1ccc(C(F)(F)F)cc1: 85
- C#Cc1cc(C(F)(F)F)cc2ccc(C)c(N)c12: 63
- C#CCc1ccc(-c2ccc(C(F)(F)F)cc2)[nH]1: 115
- CC#Cc1ccc(-c2ccc(C(F)(F)F)cc2)[nH]1: 88
- C=Cc1cccnc1-c1ccc(C(F)(F)F)cc1: 2

**C5H11N3O (±0.8 kJ/mol)**

- CC(=O)N[C@H]1N[C@@H]1CN: 7
- CC(=O)N[C@H]1N[C@H]1CN: 0